## Bond dissociation enthalpy by substituent (calculated, isolated molecules, 298.15 K, ±0.02 eV)

substituent,molecule,product,bond dissociation enthalpy (eV)
4-aminophenyl,Nc1ccc(CPC(=O)O)cc1,[CH2]c1ccc(N)cc1 + O=C(O)[PH],2.708
4-cyanophenyl,N#Cc1ccc(CPC(=O)O)cc1,[CH2]c1ccc(C#N)cc1 + O=C(O)[PH],2.718
acetoxy,CC(=O)OCPC(=O)O,[CH2]OC(C)=O + O=C(O)[PH],3.090
trifluoromethoxy,O=C(O)PCOC(F)(F)F,O=C(O)[PH] + [CH2]OC(F)(F)F,3.100
2-oxopropyl,CC(=O)CCPC(=O)O,[CH2]CC(C)=O + O=C(O)[PH],3.264
fluoromethyl,O=C(O)PCCF,O=C(O)[PH] + [CH2]CF,3.265
H,CPC(=O)O,[CH3] + O=C(O)[PH],3.269
difluoromethyl,O=C(O)PCC(F)F,O=C(O)[PH] + [CH2]C(F)F,3.314

substituent,molecule,product,bond dissociation enthalpy (eV)
vinyl,C=CC(N)C(=O)NCC(=O)OC,C=C[CH]N + COC(=O)CN[C]=O,2.922
ethynyl,C#CC(N)C(=O)NCC(=O)OC,C#C[CH]N + COC(=O)CN[C]=O,3.005
nitro,COC(=O)CNC(=O)C(N)[N+](=O)[O-],COC(=O)CN[C]=O + N[CH][N+](=O)[O-],3.063
mercapto,COC(=O)CNC(=O)C(N)S,COC(=O)CN[C]=O + N[CH]S,3.445
methylthio,COC(=O)CNC(=O)C(N)SC,COC(=O)CN[C]=O + CS[CH]N,3.464
tert-butyl,COC(=O)CNC(=O)C(N)C(C)(C)C,COC(=O)CN[C]=O + CC(C)(C)[CH]N,3.558
cyclopropyl,COC(=O)CNC(=O)C(N)C1CC1,COC(=O)CN[C]=O + N[CH]C1CC1,3.570
chloro,COC(=O)CNC(=O)C(N)Cl,COC(=O)CN[C]=O + N[CH]Cl,3.620
methoxy,COC(=O)CNC(=O)C(N)OC,COC(=O)CN[C]=O + CO[CH]N,3.642
acetoxy,COC(=O)CNC(=O)C(N)OC(C)=O,COC(=O)CN[C]=O + CC(=O)O[CH]N,3.721
fluoro,COC(=O)CNC(=O)C(N)F,COC(=O)CN[C]=O + N[CH]F,3.730
acetamido,COC(=O)CNC(=O)C(N)NC(C)=O,COC(=O)CN[C]=O + CC(=O)N[CH]N,3.758